**Calculated effects of one substituent (gas phase, 298.15 K, from a machine-learned potential, ±0.6 kcal/mol)**

**Bond dissociation enthalpy**

substituent: molecule, product, bond dissociation enthalpy (kcal/mol)
- 2-oxopropyl: COCCCCC(C)=O, CO[CH]CCCC(C)=O + [H], 93.8
- aminomethyl: COCCCCN, CO[CH]CCCN + [H], 94.6
- chloromethyl: COCCCCCl, CO[CH]CCCCl + [H], 94.9
- amino: COCCCN, CO[CH]CCN + [H], 94.9
- methyl: CCCCOC, CCC[CH]OC + [H], 95.1
- isopropyl: COCCCC(C)C, CO[CH]CCC(C)C + [H], 95.2
- methylsulfinyl: COCCCS(C)=O, CO[CH]CCS(C)=O + [H], 95.2
- nitro: COCCC[N+](=O)[O-], CO[CH]CC[N+](=O)[O-] + [H], 95.2
- mercapto: COCCCS, CO[CH]CCS + [H], 95.2
- tert-butyl: COCCCC(C)(C)C, CO[CH]CCC(C)(C)C + [H], 95.3
- trifluoromethyl: COCCCC(F)(F)F, CO[CH]CCC(F)(F)F + [H], 95.3
- vinyl: C=CCCCOC, C=CCC[CH]OC + [H], 95.3
- methylthio: COCCCSC, CO[CH]CCSC + [H], 95.4
- acetoxy: COCCCOC(C)=O, CO[CH]CCOC(C)=O + [H], 95.4
- dimethylamino: COCCCN(C)C, CO[CH]CCN(C)C + [H], 95.4
- ethynyl: C#CCCCOC, C#CCC[CH]OC + [H], 95.4
- formyl: COCCCC=O, CO[CH]CCC=O + [H], 95.4
- methoxy: COCCCOC, CO[CH]CCOC + [H], 95.5
- carbamoyl: COCCCC(N)=O, CO[CH]CCC(N)=O + [H], 95.6
- acetamido: COCCCNC(C)=O, CO[CH]CCNC(C)=O + [H], 95.8

**Esterification with methanol with CO**

substituent: molecule, product, reaction enthalpy (kcal/mol)
- mercapto: O=C(O)C(S)Cc1cccs1, COC(=O)C(S)Cc1cccs1 + O, -6.1
- ethyl: CCC(Cc1cccs1)C(=O)O, CCC(Cc1cccs1)C(=O)OC + O, -5.9
- trifluoromethyl: O=C(O)C(Cc1cccs1)C(F)(F)F, COC(=O)C(Cc1cccs1)C(F)(F)F + O, -5.9
- phenoxy: O=C(O)C(Cc1cccs1)Oc1ccccc1, COC(=O)C(Cc1cccs1)Oc1ccccc1 + O, -5.7
- chloromethyl: O=C(O)C(CCl)Cc1cccs1, COC(=O)C(CCl)Cc1cccs1 + O, -5.6
- 4-methoxyphenyl: COc1ccc(C(Cc2cccs2)C(=O)O)cc1, COC(=O)C(Cc1cccs1)c1ccc(OC)cc1 + O, -5.4
- H: O=C(O)CCc1cccs1, COC(=O)CCc1cccs1 + O, -5.0

**Proton affinity**

substituent: molecule, product, proton affinity (kcal/mol)
- nitro: O=[N+]([O-])COc1cccc([N+](=O)[O-])c1, O=[N+]([O-])C[OH+]c1cccc([N+](=O)[O-])c1, 169.5
- cyano: N#Cc1cccc(OC[N+](=O)[O-])c1, N#Cc1cccc([OH+]C[N+](=O)[O-])c1, 169.6
- trifluoromethyl: O=[N+]([O-])COc1cccc(C(F)(F)F)c1, O=[N+]([O-])C[OH+]c1cccc(C(F)(F)F)c1, 172.2
- fluoro: O=[N+]([O-])COc1cccc(F)c1, O=[N+]([O-])C[OH+]c1cccc(F)c1, 174.3
- bromo: O=[N+]([O-])COc1cccc(Br)c1, O=[N+]([O-])C[OH+]c1cccc(Br)c1, 174.9
- carboxy: O=C(O)c1cccc(OC[N+](=O)[O-])c1, O=C(O)c1cccc([OH+]C[N+](=O)[O-])c1, 175.8
- methoxycarbonyl: COC(=O)c1cccc(OC[N+](=O)[O-])c1, COC(=O)c1cccc([OH+]C[N+](=O)[O-])c1, 177.6
- mercapto: O=[N+]([O-])COc1cccc(S)c1, O=[N+]([O-])C[OH+]c1cccc(S)c1, 177.7
- hydroxy: O=[N+]([O-])COc1cccc(O)c1, O=[N+]([O-])C[OH+]c1cccc(O)c1, 179.0
- vinyl: C=Cc1cccc(OC[N+](=O)[O-])c1, C=Cc1cccc([OH+]C[N+](=O)[O-])c1, 179.0
- acetoxy: CC(=O)Oc1cccc(OC[N+](=O)[O-])c1, CC(=O)Oc1cccc([OH+]C[N+](=O)[O-])c1, 179.8
- methyl: Cc1cccc(OC[N+](=O)[O-])c1, Cc1cccc([OH+]C[N+](=O)[O-])c1, 180.0
- phenyl: O=[N+]([O-])COc1cccc(-c2ccccc2)c1, O=[N+]([O-])C[OH+]c1cccc(-c2ccccc2)c1, 180.2
- ethyl: CCc1cccc(OC[N+](=O)[O-])c1, CCc1cccc([OH+]C[N+](=O)[O-])c1, 180.3
- methoxy: COc1cccc(OC[N+](=O)[O-])c1, COc1cccc([OH+]C[N+](=O)[O-])c1, 180.6
- tert-butyl: CC(C)(C)c1cccc(OC[N+](=O)[O-])c1, CC(C)(C)c1cccc([OH+]C[N+](=O)[O-])c1, 181.3
- hydroxymethyl: O=[N+]([O-])COc1cccc(CO)c1, O=[N+]([O-])C[OH+]c1cccc(CO)c1, 181.8
- amino: Nc1cccc(OC[N+](=O)[O-])c1, Nc1cccc([OH+]C[N+](=O)[O-])c1, 182.1
- aminomethyl: NCc1cccc(OC[N+](=O)[O-])c1, NCc1cccc([OH+]C[N+](=O)[O-])c1, 182.4
- acetamido: CC(=O)Nc1cccc(OC[N+](=O)[O-])c1, CC(=O)Nc1cccc([OH+]C[N+](=O)[O-])c1, 183.2